Conformers, calculated (gas phase, atoms numbered as in the SMILES, hydrogens last, machine-learned potential, ±0.1 kcal/mol)

CC(=O)O[C@H]1C[C@H](c2ccccc2)CO1:

conformer,shape,ΔE (kcal/mol)
1,C1-C2-O4-C5 175°; C2-O4-C5-C6 160°; C6-C7-C8-C9 122°,0.00
2,C1-C2-O4-C5 177°; C2-O4-C5-C6 85°; C6-C7-C8-C9 -57°,0.12
3,C1-C2-O4-C5 175°; C2-O4-C5-C6 162°; C6-C7-C8-C9 -173°,0.91
4,C1-C2-O4-C5 178°; C2-O4-C5-C6 84°; C6-C7-C8-C9 -11°,0.95
5,C1-C2-O4-C5 176°; C2-O4-C5-C6 84°; C6-C7-C8-C9 -168°,0.95

CC(=O)O[C@H]1CO[C@H](Br)C1:

conformer,shape,ΔE (kcal/mol)
1,C1-C2-O4-C5 177°; C2-O4-C5-C6 73°,0.00
2,C1-C2-O4-C5 179°; C2-O4-C5-C6 72°,0.01
3,C1-C2-O4-C5 -180°; C2-O4-C5-C6 173°,0.34
4,C1-C2-O4-C5 179°; C2-O4-C5-C6 -57°,3.21

CC(=O)O[C@H]1CO[C@H](C#N)C1:

conformer,shape,ΔE (kcal/mol)
1,C1-C2-O4-C5 178°; C2-O4-C5-C6 78°,0.00
2,C1-C2-O4-C5 -179°; C2-O4-C5-C6 173°,0.10
3,C1-C2-O4-C5 180°; C2-O4-C5-C6 80°,0.27
4,C1-C2-O4-C5 180°; C2-O4-C5-C6 167°,0.55
5,C1-C2-O4-C5 -180°; C2-O4-C5-C6 -66°,2.53

CC(=O)O[C@H]1CO[C@H](C(=O)O)C1:

conformer,shape,ΔE (kcal/mol)
1,C1-C2-O4-C5 -180°; C2-O4-C5-C6 79°; O7-C8-C9-O10 179°; C8-C9-O11-H20 2°; hydrogen bond O11-H···O7 1.91 Å,0.00
2,C1-C2-O4-C5 -180°; C2-O4-C5-C6 166°; O7-C8-C9-O10 175°; C8-C9-O11-H20 4°; hydrogen bond O11-H···O7 1.91 Å,0.44
3,C1-C2-O4-C5 -179°; C2-O4-C5-C6 80°; O7-C8-C9-O10 -20°; C8-C9-O11-H20 177°,1.21
4,C1-C2-O4-C5 177°; C2-O4-C5-C6 72°; O7-C8-C9-O10 -172°; C8-C9-O11-H20 -2°; hydrogen bond O11-H···O7 1.91 Å,1.26
5,C1-C2-O4-C5 -180°; C2-O4-C5-C6 170°; O7-C8-C9-O10 -21°; C8-C9-O11-H20 177°,1.28

CC(=O)O[C@H]1CO[C@@H](C(=O)O)C1:

conformer,shape,ΔE (kcal/mol)
1,C1-C2-O4-C5 -177°; C2-O4-C5-C6 72°; O7-C8-C9-O10 7°; C8-C9-O11-H20 -180°,0.00
2,C1-C2-O4-C5 -180°; C2-O4-C5-C6 75°; O7-C8-C9-O10 -178°; C8-C9-O11-H20 -179°,0.54
3,C1-C2-O4-C5 -179°; C2-O4-C5-C6 166°; O7-C8-C9-O10 6°; C8-C9-O11-H20 179°,0.74
4,C1-C2-O4-C5 178°; C2-O4-C5-C6 73°; O7-C8-C9-O10 -179°; C8-C9-O11-H20 -2°; hydrogen bond O11-H···O7 1.91 Å,1.11
5,C1-C2-O4-C5 -179°; C2-O4-C5-C6 171°; O7-C8-C9-O10 -143°; C8-C9-O11-H20 179°,2.12

CC(=O)O[C@H]1CO[C@H](C(C)=O)C1:

conformer,shape,ΔE (kcal/mol)
1,C1-C2-O4-C5 -180°; C2-O4-C5-C6 80°; O7-C8-C9-C10 -21°,0.00
2,C1-C2-O4-C5 180°; C2-O4-C5-C6 79°; O7-C8-C9-C10 28°,0.41
3,C1-C2-O4-C5 177°; C2-O4-C5-C6 74°; O7-C8-C9-C10 17°,1.54
4,C1-C2-O4-C5 178°; C2-O4-C5-C6 73°; O7-C8-C9-C10 25°,1.55